Heats of reaction, calculated (isolated molecules, 298.15 K, ±4 kJ/mol)

{"reaction": "CS(=O)(=O)c1ccc2c(C3CC3)c[nH]c2c1 + [H][H] -> CCCc1c[nH]c2cc(S(C)(=O)=O)ccc12", "type": "opening of the three-membered ring with hydrogen", "reaction_enthalpy_kj_per_mol": -151.3, "delta_g_kj_per_mol": -118.2}
{"reaction": "CS(=O)(=O)c1ccc2c(C3CC3)c[nH]c2c1 + [H][H] -> CC(C)c1c[nH]c2cc(S(C)(=O)=O)ccc12", "type": "opening of the three-membered ring with hydrogen", "reaction_enthalpy_kj_per_mol": -156.1, "delta_g_kj_per_mol": -121.9}
{"reaction": "CS(=O)(=O)c1ccc2c(C3CC3)c[nH]c2c1 + ClCl -> CS(=O)(=O)c1cc2[nH]cc(C3CC3)c2cc1Cl + Cl", "type": "chlorination of the aromatic ring", "reaction_enthalpy_kj_per_mol": -106.7, "delta_g_kj_per_mol": -102.9}
{"reaction": "CS(=O)(=O)c1ccc2c(C3CC3)c[nH]c2c1 + ClCl -> CS(=O)(=O)c1ccc2c(C3CC3)c[nH]c2c1Cl + Cl", "type": "chlorination of the aromatic ring", "reaction_enthalpy_kj_per_mol": -110.0, "delta_g_kj_per_mol": -106.5}
{"reaction": "CS(=O)(=O)c1ccc2c(C3CC3)c[nH]c2c1 + O[N+](=O)[O-] -> CS(=O)(=O)c1ccc2c(C3CC3)c([N+](=O)[O-])[nH]c2c1 + O", "type": "nitration of the aromatic ring with nitric acid", "reaction_enthalpy_kj_per_mol": -117.0, "delta_g_kj_per_mol": -108.2}
{"reaction": "CS(=O)(=O)c1ccc2c(C3CC3)c[nH]c2c1 + ClCl -> O=S(=O)(CCl)c1ccc2c(C3CC3)c[nH]c2c1 + Cl", "type": "chlorination of a saturated carbon", "reaction_enthalpy_kj_per_mol": -99.0, "delta_g_kj_per_mol": -95.4}
{"reaction": "CS(=O)(=O)c1ccc2c(C3CC3)c[nH]c2c1 + O[N+](=O)[O-] -> CS(=O)(=O)c1cc2[nH]cc(C3CC3)c2cc1[N+](=O)[O-] + O", "type": "nitration of the aromatic ring with nitric acid", "reaction_enthalpy_kj_per_mol": -101.9, "delta_g_kj_per_mol": -94.0}
{"reaction": "CS(=O)(=O)c1ccc2c(C3CC3)c[nH]c2c1 + ClCl -> CS(=O)(=O)c1ccc2c(C3CC3Cl)c[nH]c2c1 + Cl", "type": "chlorination of a saturated carbon", "reaction_enthalpy_kj_per_mol": -118.8, "delta_g_kj_per_mol": -116.0}
{"reaction": "CS(=O)(=O)c1ccc2c(C=O)c[nH]c2c1 + CN -> CN=Cc1c[nH]c2cc(S(C)(=O)=O)ccc12 + O", "type": "imine formation with methylamine", "reaction_enthalpy_kj_per_mol": -20.9, "delta_g_kj_per_mol": -15.4}
{"reaction": "CS(=O)(=O)c1ccc2c(C=O)c[nH]c2c1 + O[N+](=O)[O-] -> CS(=O)(=O)c1ccc2c(C=O)c([N+](=O)[O-])[nH]c2c1 + O", "type": "nitration of the aromatic ring with nitric acid", "reaction_enthalpy_kj_per_mol": -101.7, "delta_g_kj_per_mol": -95.6}
{"reaction": "CS(=O)(=O)c1ccc2c(C=O)c[nH]c2c1 + C#N -> CS(=O)(=O)c1ccc2c(C(O)C#N)c[nH]c2c1", "type": "addition of hydrogen cyanide to the carbonyl group", "reaction_enthalpy_kj_per_mol": -35.4, "delta_g_kj_per_mol": 10.2}
{"reaction": "CS(=O)(=O)c1ccc2c(C=O)c[nH]c2c1 + OO -> CS(=O)(=O)c1ccc2c(C(=O)O)c[nH]c2c1 + O", "type": "oxidation of the C(=O)-H group with hydrogen peroxide", "reaction_enthalpy_kj_per_mol": -366.6, "delta_g_kj_per_mol": -360.7}
{"reaction": "CS(=O)(=O)c1ccc2c(C=O)c[nH]c2c1 + [H][H] -> CS(=O)(=O)c1ccc2c(CO)c[nH]c2c1", "type": "hydrogenation of the C=O bond", "reaction_enthalpy_kj_per_mol": -53.7, "delta_g_kj_per_mol": -19.6}
{"reaction": "CS(=O)(=O)c1ccc2c(C=O)c[nH]c2c1 + O[N+](=O)[O-] -> CS(=O)(=O)c1cc2[nH]cc(C=O)c2cc1[N+](=O)[O-] + O", "type": "nitration of the aromatic ring with nitric acid", "reaction_enthalpy_kj_per_mol": -95.9, "delta_g_kj_per_mol": -88.5}
{"reaction": "CS(=O)(=O)c1ccc2c(C=O)c[nH]c2c1 + O -> CS(=O)(=O)c1ccc2c(C(O)O)c[nH]c2c1", "type": "hydration of the carbonyl group", "reaction_enthalpy_kj_per_mol": -11.7, "delta_g_kj_per_mol": 35.1}
{"reaction": "CS(=O)(=O)c1ccc2c(C=O)c[nH]c2c1 + ClCl -> CS(=O)(=O)c1ccc2c(C=O)c(Cl)[nH]c2c1 + Cl", "type": "chlorination of the aromatic ring", "reaction_enthalpy_kj_per_mol": -111.2, "delta_g_kj_per_mol": -109.1}
{"reaction": "CS(=O)(=O)c1ccc2c(CO)c[nH]c2c1 + ClCl -> O=S(=O)(CCl)c1ccc2c(CO)c[nH]c2c1 + Cl", "type": "chlorination of a saturated carbon", "reaction_enthalpy_kj_per_mol": -98.8, "delta_g_kj_per_mol": -95.1}
{"reaction": "CS(=O)(=O)c1ccc2c(CO)c[nH]c2c1 + ClCl -> CS(=O)(=O)c1ccc2c(C(O)Cl)c[nH]c2c1 + Cl", "type": "chlorination of a saturated carbon", "reaction_enthalpy_kj_per_mol": -138.3, "delta_g_kj_per_mol": -133.5}
{"reaction": "CS(=O)(=O)c1ccc2c(CO)c[nH]c2c1 + O[N+](=O)[O-] -> CS(=O)(=O)c1ccc2c(CO)c([N+](=O)[O-])[nH]c2c1 + O", "type": "nitration of the aromatic ring with nitric acid", "reaction_enthalpy_kj_per_mol": -119.6, "delta_g_kj_per_mol": -110.3}
{"reaction": "CS(=O)(=O)c1ccc2c(CO)c[nH]c2c1 + ClCl -> CS(=O)(=O)c1ccc2c(CO)c(Cl)[nH]c2c1 + Cl", "type": "chlorination of the aromatic ring", "reaction_enthalpy_kj_per_mol": -115.1, "delta_g_kj_per_mol": -113.2}
{"reaction": "CS(=O)(=O)c1ccc2c(CO)c[nH]c2c1 + O[N+](=O)[O-] -> CS(=O)(=O)c1ccc2c(CO)c[nH]c2c1[N+](=O)[O-] + O", "type": "nitration of the aromatic ring with nitric acid", "reaction_enthalpy_kj_per_mol": -100.6, "delta_g_kj_per_mol": -91.9}
{"reaction": "CS(=O)(=O)c1ccc2c(CO)c[nH]c2c1 + C -> CO + Cc1c[nH]c2cc(S(C)(=O)=O)ccc12", "type": "exchange of groups with methane", "reaction_enthalpy_kj_per_mol": 20.3, "delta_g_kj_per_mol": 11.5}
{"reaction": "CS(=O)(=O)c1ccc2c(CO)c[nH]c2c1 -> CS(=O)(=O)c1ccc2c(C=O)c[nH]c2c1 + [H][H]", "type": "loss of hydrogen from the alcohol", "reaction_enthalpy_kj_per_mol": 53.7, "delta_g_kj_per_mol": 19.6}
{"reaction": "CS(=O)(=O)c1ccc2c(CO)c[nH]c2c1 + ClCl -> CS(=O)(=O)c1ccc2c(CO)c[nH]c2c1Cl + Cl", "type": "chlorination of the aromatic ring", "reaction_enthalpy_kj_per_mol": -109.3, "delta_g_kj_per_mol": -105.8}
{"reaction": "CS(=O)(=O)c1ccc2c(Cl)c[nH]c2c1 + O[N+](=O)[O-] -> CS(=O)(=O)c1cc([N+](=O)[O-])c2c(Cl)c[nH]c2c1 + O", "type": "nitration of the aromatic ring with nitric acid", "reaction_enthalpy_kj_per_mol": -96.6, "delta_g_kj_per_mol": -90.2}
{"reaction": "CS(=O)(=O)c1ccc2c(Cl)c[nH]c2c1 + ClCl -> CS(=O)(=O)c1ccc2c(Cl)c[nH]c2c1Cl + Cl", "type": "chlorination of the aromatic ring", "reaction_enthalpy_kj_per_mol": -108.4, "delta_g_kj_per_mol": -104.8}
{"reaction": "CS(=O)(=O)c1ccc2c(Cl)c[nH]c2c1 + ClCl -> CS(=O)(=O)c1cc2[nH]cc(Cl)c2cc1Cl + Cl", "type": "chlorination of the aromatic ring", "reaction_enthalpy_kj_per_mol": -104.9, "delta_g_kj_per_mol": -101.3}
{"reaction": "CS(=O)(=O)c1ccc2c(Cl)c[nH]c2c1 + ClCl -> O=S(=O)(CCl)c1ccc2c(Cl)c[nH]c2c1 + Cl", "type": "chlorination of a saturated carbon", "reaction_enthalpy_kj_per_mol": -98.4, "delta_g_kj_per_mol": -94.6}
{"reaction": "CS(=O)(=O)c1ccc2c(Cl)c[nH]c2c1 + O[N+](=O)[O-] -> CS(=O)(=O)c1ccc2c(Cl)c([N+](=O)[O-])[nH]c2c1 + O", "type": "nitration of the aromatic ring with nitric acid", "reaction_enthalpy_kj_per_mol": -104.4, "delta_g_kj_per_mol": -97.8}
{"reaction": "CS(=O)(=O)c1ccc2c(N)c[nH]c2c1 + ClCl -> Nc1c[nH]c2cc(S(=O)(=O)CCl)ccc12 + Cl", "type": "chlorination of a saturated carbon", "reaction_enthalpy_kj_per_mol": -98.8, "delta_g_kj_per_mol": -95.3}
{"reaction": "CS(=O)(=O)c1ccc2c(N)c[nH]c2c1 + ClCl -> CS(=O)(=O)c1cc(Cl)c2c(N)c[nH]c2c1 + Cl", "type": "chlorination of the aromatic ring", "reaction_enthalpy_kj_per_mol": -121.0, "delta_g_kj_per_mol": -118.0}
{"reaction": "CS(=O)(=O)c1ccc2c(N)c[nH]c2c1 + O[N+](=O)[O-] -> CS(=O)(=O)c1cc2[nH]cc(N)c2cc1[N+](=O)[O-] + O", "type": "nitration of the aromatic ring with nitric acid", "reaction_enthalpy_kj_per_mol": -102.1, "delta_g_kj_per_mol": -94.3}
{"reaction": "CS(=O)(=O)c1ccc2c(N)c[nH]c2c1 + ClCl -> CS(=O)(=O)c1ccc2c(N)c(Cl)[nH]c2c1 + Cl", "type": "chlorination of the aromatic ring", "reaction_enthalpy_kj_per_mol": -118.6, "delta_g_kj_per_mol": -117.5}
{"reaction": "CS(=O)(=O)c1ccc2c(N)c[nH]c2c1 + O[N+](=O)[O-] -> CS(=O)(=O)c1ccc2c(N)c[nH]c2c1[N+](=O)[O-] + O", "type": "nitration of the aromatic ring with nitric acid", "reaction_enthalpy_kj_per_mol": -101.5, "delta_g_kj_per_mol": -92.4}
{"reaction": "CS(=O)(=O)c1ccc2c(O)c[nH]c2c1 + ClCl -> CS(=O)(=O)c1ccc2c(O)c(Cl)[nH]c2c1 + Cl", "type": "chlorination of the aromatic ring", "reaction_enthalpy_kj_per_mol": -117.2, "delta_g_kj_per_mol": -116.1}
{"reaction": "CS(=O)(=O)c1ccc2c(O)c[nH]c2c1 + ClCl -> CS(=O)(=O)c1cc(Cl)c2c(O)c[nH]c2c1 + Cl", "type": "chlorination of the aromatic ring", "reaction_enthalpy_kj_per_mol": -127.2, "delta_g_kj_per_mol": -123.0}
{"reaction": "CS(=O)(=O)c1ccc2c(O)c[nH]c2c1 + O[N+](=O)[O-] -> CS(=O)(=O)c1ccc2c(O)c[nH]c2c1[N+](=O)[O-] + O", "type": "nitration of the aromatic ring with nitric acid", "reaction_enthalpy_kj_per_mol": -100.8, "delta_g_kj_per_mol": -91.4}
{"reaction": "CS(=O)(=O)c1ccc2c(O)c[nH]c2c1 + ClCl -> O=S(=O)(CCl)c1ccc2c(O)c[nH]c2c1 + Cl", "type": "chlorination of a saturated carbon", "reaction_enthalpy_kj_per_mol": -98.8, "delta_g_kj_per_mol": -95.1}
{"reaction": "CS(=O)(=O)c1ccc2c(O)c[nH]c2c1 + O[N+](=O)[O-] -> CS(=O)(=O)c1cc([N+](=O)[O-])c2c(O)c[nH]c2c1 + O", "type": "nitration of the aromatic ring with nitric acid", "reaction_enthalpy_kj_per_mol": -132.4, "delta_g_kj_per_mol": -122.8}
{"reaction": "CS(=O)(=O)c1ccc2c(S)c[nH]c2c1 + O[N+](=O)[O-] -> CS(=O)(=O)c1cc([N+](=O)[O-])c2c(S)c[nH]c2c1 + O", "type": "nitration of the aromatic ring with nitric acid", "reaction_enthalpy_kj_per_mol": -103.7, "delta_g_kj_per_mol": -96.4}
{"reaction": "CS(=O)(=O)c1ccc2c(S)c[nH]c2c1 + ClCl -> CS(=O)(=O)c1cc(Cl)c2c(S)c[nH]c2c1 + Cl", "type": "chlorination of the aromatic ring", "reaction_enthalpy_kj_per_mol": -107.0, "delta_g_kj_per_mol": -104.7}
{"reaction": "CS(=O)(=O)c1ccc2c(S)c[nH]c2c1 + ClCl -> CS(=O)(=O)c1ccc2c(S)c(Cl)[nH]c2c1 + Cl", "type": "chlorination of the aromatic ring", "reaction_enthalpy_kj_per_mol": -112.8, "delta_g_kj_per_mol": -111.1}
{"reaction": "CS(=O)(=O)c1ccc2c(S)c[nH]c2c1 + ClCl -> O=S(=O)(CCl)c1ccc2c(S)c[nH]c2c1 + Cl", "type": "chlorination of a saturated carbon", "reaction_enthalpy_kj_per_mol": -98.4, "delta_g_kj_per_mol": -94.8}
{"reaction": "CS(=O)(=O)c1ccc2c(S)c[nH]c2c1 + O[N+](=O)[O-] -> CS(=O)(=O)c1ccc2c(S)c([N+](=O)[O-])[nH]c2c1 + O", "type": "nitration of the aromatic ring with nitric acid", "reaction_enthalpy_kj_per_mol": -117.7, "delta_g_kj_per_mol": -109.6}
{"reaction": "CS(=O)(=O)c1ccc2c([N+](=O)[O-])c[nH]c2c1 + O[N+](=O)[O-] -> CS(=O)(=O)c1ccc2c([N+](=O)[O-])c([N+](=O)[O-])[nH]c2c1 + O", "type": "nitration of the aromatic ring with nitric acid", "reaction_enthalpy_kj_per_mol": -68.9, "delta_g_kj_per_mol": -63.1}
{"reaction": "CS(=O)(=O)c1ccc2c([N+](=O)[O-])c[nH]c2c1 + 3 [H][H] -> CS(=O)(=O)c1ccc2c(N)c[nH]c2c1 + 2 O", "type": "reduction of the nitro group with hydrogen", "reaction_enthalpy_kj_per_mol": -443.7, "delta_g_kj_per_mol": -433.1}
{"reaction": "CS(=O)(=O)c1ccc2c([N+](=O)[O-])c[nH]c2c1 + ClCl -> O=[N+]([O-])c1c[nH]c2cc(S(=O)(=O)CCl)ccc12 + Cl", "type": "chlorination of a saturated carbon", "reaction_enthalpy_kj_per_mol": -97.8, "delta_g_kj_per_mol": -94.2}
{"reaction": "CS(=O)(=O)c1ccc2c([N+](=O)[O-])c[nH]c2c1 + ClCl -> CS(=O)(=O)c1cc(Cl)c2c([N+](=O)[O-])c[nH]c2c1 + Cl", "type": "chlorination of the aromatic ring", "reaction_enthalpy_kj_per_mol": -91.8, "delta_g_kj_per_mol": -89.6}
{"reaction": "CS(=O)(=O)c1ccc2c([N+](=O)[O-])c[nH]c2c1 + ClCl -> CS(=O)(=O)c1ccc2c([N+](=O)[O-])c(Cl)[nH]c2c1 + Cl", "type": "chlorination of the aromatic ring", "reaction_enthalpy_kj_per_mol": -99.2, "delta_g_kj_per_mol": -97.1}
{"reaction": "CS(=O)(=O)c1ccc2c([N+](=O)[O-])c[nH]c2c1 + O[N+](=O)[O-] -> CS(=O)(=O)c1ccc2c([N+](=O)[O-])c[nH]c2c1[N+](=O)[O-] + O", "type": "nitration of the aromatic ring with nitric acid", "reaction_enthalpy_kj_per_mol": -94.4, "delta_g_kj_per_mol": -86.0}